Calculated reaction thermochemistry (gas phase, 298.15 K, machine-learned potential, ±3 kJ/mol)

| reaction | type | reaction enthalpy (kJ/mol) | Gibbs energy of reaction (kJ/mol) |
| --- | --- | --- | --- |
| COCC=CC(=O)O + 1,3-butadiene (C=CC=C) -> COCC1CC=CCC1C(=O)O | Diels-Alder reaction with 1,3-butadiene | -162.7 | -100.2 |
| COCC=CC(=O)O + hydrogen chloride (Cl) -> COCC(Cl)CC(=O)O | addition of hydrogen chloride to the C=C bond | -59.3 | -14.9 |
| COCC=CC(=O)O + hydrogen ([H][H]) -> COCCCC(=O)O | hydrogenation of the C=C bond | -120.2 | -84.6 |
| COCC=CC(=O)O + methanol (CO) -> COCC=CC(=O)OC + water (O) | esterification with methanol | -20.6 | -16.0 |
| COCC=CC(=O)O + hydrogen bromide (Br) -> COCC(Br)CC(=O)O | addition of hydrogen bromide to the C=C bond | -67.6 | -22.9 |
| COCC=CC(=O)O + hydrogen chloride (Cl) -> COCCC(Cl)C(=O)O | addition of hydrogen chloride to the C=C bond | -45.6 | -0.4 |
| COCC=CC(=O)O + methylamine (CN) -> CNC(=O)C=CCOC + water (O) | condensation of the acid with methylamine | -27.8 | -26.7 |
| COCC=CC(=O)O + water (O) -> COCCC(O)C(=O)O | addition of water to the C=C bond | -46.0 | 4.2 |
| COCC=CC(=O)OC + water (O) -> COCCC(O)C(=O)OC | addition of water to the C=C bond | -42.7 | 5.5 |
| COCC=CC(=O)OC + water (O) -> methanol (CO) + COCC=CC(=O)O | hydrolysis of the C(=O)-O bond | 20.6 | 16.0 |
| COCC=CC(=O)OC + 1,3-butadiene (C=CC=C) -> COCC1CC=CCC1C(=O)OC | Diels-Alder reaction with 1,3-butadiene | -161.3 | -98.2 |
| COCC=CC(=O)OC + hydrogen ([H][H]) -> COCCCC(=O)OC | hydrogenation of the C=C bond | -121.0 | -83.3 |
| COCC=CC(=O)OC + chlorine (ClCl) -> COC(=O)C=CCOCCl + hydrogen chloride (Cl) | chlorination of a saturated carbon | -131.2 | -126.5 |
| COCC=CC(=O)OC + hydrogen chloride (Cl) -> COCCC(Cl)C(=O)OC | addition of hydrogen chloride to the C=C bond | -47.7 | -1.9 |
| COCC=CC(=O)OC + chlorine (ClCl) -> COCC=CC(=O)OCCl + hydrogen chloride (Cl) | chlorination of a saturated carbon | -110.5 | -108.5 |
| COCC=CC(=O)OC + bromine (BrBr) -> COCC(Br)C(Br)C(=O)OC | addition of bromine to the C=C bond | -102.3 | -52.1 |
| COCC=CC(F)(F)F + water (O) -> COCC(O)CC(F)(F)F | addition of water to the C=C bond | -57.1 | -7.8 |
| COCC=CC(F)(F)F + methane (C) -> CC=CC(F)(F)F + dimethyl ether (COC) | exchange of groups with methane | 18.0 | 11.1 |
| COCC=CC(F)(F)F + chlorine (ClCl) -> COC(Cl)C=CC(F)(F)F + hydrogen chloride (Cl) | chlorination of a saturated carbon | -134.9 | -131.3 |
| COCC=CC(F)(F)F + hydrogen chloride (Cl) -> COCCC(Cl)C(F)(F)F | addition of hydrogen chloride to the C=C bond | -60.7 | -13.7 |
| COCC=CC(F)(F)F + hydrogen chloride (Cl) -> COCC(Cl)CC(F)(F)F | addition of hydrogen chloride to the C=C bond | -66.9 | -20.4 |
| COCC=CC(F)(F)F + hydrogen bromide (Br) -> COCCC(Br)C(F)(F)F | addition of hydrogen bromide to the C=C bond | -68.5 | -20.9 |
| COCC=CC(F)(F)F + bromine (BrBr) -> COCC(Br)C(Br)C(F)(F)F | addition of bromine to the C=C bond | -99.9 | -49.1 |
| COCC=CC(F)(F)F + 1,3-butadiene (C=CC=C) -> COCC1CC=CCC1C(F)(F)F | Diels-Alder reaction with 1,3-butadiene | -173.9 | -108.9 |
| COCC=CC(N)=O + 1,3-butadiene (C=CC=C) -> COCC1CC=CCC1C(N)=O | Diels-Alder reaction with 1,3-butadiene | -169.7 | -101.2 |
| COCC=CC(N)=O + hydrogen ([H][H]) -> COCCCC(N)=O | hydrogenation of the C=C bond | -121.1 | -78.6 |
| COCC=CC(N)=O + methane (C) -> CC=CCOC + formamide (NC=O) | exchange of groups with methane | 40.5 | 33.9 |
| COCC=CC(N)=O + water (O) -> COCCC(O)C(N)=O | addition of water to the C=C bond | -57.5 | -4.1 |
| COCC=CC(N)=O + hydrogen chloride (Cl) -> COCCC(Cl)C(N)=O | addition of hydrogen chloride to the C=C bond | -58.4 | -8.6 |
| COCC=CC(N)=O + hydrogen chloride (Cl) -> COCC(Cl)CC(N)=O | addition of hydrogen chloride to the C=C bond | -60.4 | -9.1 |
| COCC=CC(N)=O + hydrogen bromide (Br) -> COCC(Br)CC(N)=O | addition of hydrogen bromide to the C=C bond | -67.9 | -20.3 |
| COCC=CC(N)=O + hydrogen bromide (Br) -> COCCC(Br)C(N)=O | addition of hydrogen bromide to the C=C bond | -65.0 | -14.6 |